Calculated positions (Å) and forces (eV/Å, ±0.009), a distorted molecule. Atoms in the order of the SMILES, hydrogens last

## NC(=O)C(=O)C[C@@H]1CO1

Energy above the relaxed shape: 0.302 eV

16
positions, forces
N -0.244 -2.649 -1.964 3.895 6.656 1.721
C -0.538 -1.949 -0.806 -0.441 -1.460 -0.964
O -1.373 -2.313 -0.001 0.094 0.249 0.145
C 0.270 -0.661 -0.582 0.081 -0.193 -0.291
O 1.119 -0.333 -1.379 -0.036 -0.032 -0.001
C -0.054 0.100 0.673 -0.035 -0.034 0.032
C 0.603 1.444 0.708 0.010 0.023 -0.025
C -0.008 2.549 1.441 -0.023 -0.003 -0.002
O -0.092 2.482 0.014 0.017 -0.010 0.018
H 0.492 -2.176 -2.540 -1.236 -1.130 0.604
H -0.684 -3.424 -2.201 -2.327 -4.051 -1.219
H 0.264 -0.517 1.519 -0.005 -0.004 -0.005
H -1.137 0.190 0.761 0.010 0.003 0.000
H 1.675 1.459 0.552 -0.014 -0.009 -0.001
H 0.615 3.347 1.824 -0.002 -0.006 -0.006
H -0.945 2.385 1.959 0.013 0.001 -0.006

Bond to hydrogen, length, relaxed length, force on H away from its neighbour:
N1–H10 1.047 1.004 -1.711
N1–H11 0.922 1.002 4.828
C6–H12 1.094 1.094 -0.003
C6–H13 1.090 1.090 -0.010
C7–H14 1.083 1.083 -0.014
C8–H15 1.082 1.082 -0.008
C8–H16 1.083 1.083 -0.014